Calculated bond lengths and angles (gas phase, atoms numbered as in the SMILES, hydrogens last)

**CC(=O)N[C@@]1(Br)N[C@@H]([Si](C)(C)CC(F)F)[C@]2(C(F)F)CCC[C@H]2N1**

bond: length (Å)
C1-C2: 1.506
C2=O3: 1.219
C2-N4: 1.368
N4-C5: 1.437
C5-Br6: 2.119
C5-N7: 1.410
N7-C8: 1.472
C8-Si9: 1.905
Si9-C10: 1.865
Si9-C11: 1.862
Si9-C12: 1.893
C12-C13: 1.498
C13-F14: 1.362
C13-F15: 1.370
C8-C16: 1.540
C16-C17: 1.522
C17-F18: 1.373
C17-F19: 1.362
C16-C20: 1.532
C20-C21: 1.556
C21-C22: 1.549
C22-C23: 1.516
C23-N24: 1.449
N24-C5: 1.406
C23-C16: 1.532

angle: value (degrees)
C1-C2-O3: 122.4
C1-C2-N4: 114.7
O3-C2-N4: 122.8
C2-N4-C5: 122.4
N4-C5-Br6: 102.0
N4-C5-N7: 112.2
N4-C5-N24: 111.1
Br6-C5-N7: 105.7
Br6-C5-N24: 108.5
N7-C5-N24: 116.2
C5-N7-C8: 117.9
N7-C8-Si9: 107.1
N7-C8-C16: 110.1
Si9-C8-C16: 124.1

**CC(=O)N[C@@]1(Br)N[C@H]2CCC[C@@]2(C(F)F)[C@H]([Si](C)(C)CC(F)F)N1**

bond: length (Å)
C1-C2: 1.499
C2=O3: 1.214
C2-N4: 1.388
N4-C5: 1.410
C5-Br6: 2.109
C5-N7: 1.407
N7-C8: 1.460
C8-C9: 1.525
C9-C10: 1.526
C10-C11: 1.531
C11-C12: 1.551
C12-C13: 1.514
C13-F14: 1.361
C13-F15: 1.366
C12-C16: 1.543
C16-Si17: 1.905
Si17-C18: 1.863
Si17-C19: 1.866
Si17-C20: 1.890
C20-C21: 1.500
C21-F22: 1.361
C21-F23: 1.369
C16-N24: 1.474
N24-C5: 1.440
C12-C8: 1.560

angle: value (degrees)
C1-C2-O3: 122.9
C1-C2-N4: 119.1
O3-C2-N4: 118.0
C2-N4-C5: 130.9
N4-C5-Br6: 109.0
N4-C5-N7: 108.3
N4-C5-N24: 114.3
Br6-C5-N7: 108.5
Br6-C5-N24: 103.8
N7-C5-N24: 112.7
C5-N7-C8: 115.9
N7-C8-C9: 108.5
N7-C8-C12: 108.4
C9-C8-C12: 104.7

**C#CC/C=C(\CCO)C1CC1**

bond: length (Å)
C1#C2: 1.206
C2-C3: 1.465
C3-C4: 1.506
C4=C5: 1.339
C5-C6: 1.507
C6-C7: 1.526
C7-O8: 1.415
C5-C9: 1.489
C9-C10: 1.513
C10-C11: 1.502
C11-C9: 1.498

angle: value (degrees)
C1-C2-C3: 177.2
C2-C3-C4: 110.4
C3-C4-C5: 126.6
C4-C5-C6: 124.0
C4-C5-C9: 121.6
C6-C5-C9: 114.4
C5-C6-C7: 112.2
C6-C7-O8: 112.4
C5-C9-C10: 119.9
C5-C9-C11: 123.2
C10-C9-C11: 59.9
C9-C10-C11: 59.6
C10-C11-C9: 60.6

**C=CC[C@@H](C=C)C[C@@H](C=C)c1ccc(OC)cc1**

bond: length (Å)
C1=C2: 1.333
C2-C3: 1.502
C3-C4: 1.532
C4-C5: 1.500
C5=C6: 1.333
C4-C7: 1.533
C7-C8: 1.529
C8-C9: 1.506
C9=C10: 1.333
C8-C11: 1.516
C11:C12: 1.388
C12:C13: 1.397
C13:C14: 1.390
C14-O15: 1.361
O15-C16: 1.413
C14:C17: 1.397
C17:C18: 1.383
C18:C11: 1.400

angle: value (degrees)
C1-C2-C3: 126.8
C2-C3-C4: 116.1
C3-C4-C5: 109.7
C3-C4-C7: 110.4
C5-C4-C7: 110.5
C4-C5-C6: 124.9
C4-C7-C8: 113.7
C7-C8-C9: 113.3
C7-C8-C11: 111.3
C9-C8-C11: 109.7
C8-C9-C10: 126.5
C8-C11-C12: 121.5
C8-C11-C18: 120.5
C12-C11-C18: 117.9

**C=CC[C@@H](C=C)C[C@H](C=C)c1ccc(OC)cc1**

bond: length (Å)
C1=C2: 1.332
C2-C3: 1.497
C3-C4: 1.542
C4-C5: 1.500
C5=C6: 1.333
C4-C7: 1.530
C7-C8: 1.536
C8-C9: 1.503
C9=C10: 1.332
C8-C11: 1.513
C11:C12: 1.400
C12:C13: 1.383
C13:C14: 1.396
C14-O15: 1.361
O15-C16: 1.413
C14:C17: 1.390
C17:C18: 1.396
C18:C11: 1.388

angle: value (degrees)
C1-C2-C3: 124.3
C2-C3-C4: 114.3
C3-C4-C5: 111.5
C3-C4-C7: 110.8
C5-C4-C7: 111.0
C4-C5-C6: 124.4
C4-C7-C8: 113.4
C7-C8-C9: 111.0
C7-C8-C11: 111.5
C9-C8-C11: 110.6
C8-C9-C10: 124.5
C8-C11-C12: 121.6
C8-C11-C18: 120.7
C12-C11-C18: 117.7